Calculated geometry of CC(C)(Cl)CC=O, C5H9ClO (isolated molecules, Å, at the energy minimum)

16
CC(C)(Cl)CC=O C5H9ClO
C -0.796 -0.483 0.795
H 2.364 -0.016 -0.542
O -0.882 1.939 0.820
Cl 0.631 -2.282 -0.552
C 1.584 0.121 0.205
H 1.423 1.186 0.360
H -0.368 1.132 -1.464
H 1.917 -0.332 1.137
H -1.090 -0.422 -1.926
C -1.279 0.876 1.230
C 0.292 -0.517 -0.271
H -2.071 0.839 1.999
C -0.178 0.068 -1.590
H -1.676 -1.036 0.452
H 0.587 -0.069 -2.351
H -0.458 -1.003 1.696

Rotational constants (GHz): 3.897, 1.349, 1.284